## Conformers, calculated (gas phase, atoms numbered as in the SMILES, hydrogens last, ±0.4 kJ/mol)

### C=CO[C@H](C#CC)/C=C\CCl

{"conformer": "1", "shape": "C1-C2-O3-C4 4°; C2-O3-C4-C5 -73°; O3-C4-C8-C9 64°; C8-C9-C10-Cl11 116°", "delta_e_kj_per_mol": 0.00}
{"conformer": "2", "shape": "C1-C2-O3-C4 4°; C2-O3-C4-C5 -74°; O3-C4-C8-C9 -142°; C8-C9-C10-Cl11 120°", "delta_e_kj_per_mol": 0.23}
{"conformer": "3", "shape": "C1-C2-O3-C4 -3°; C2-O3-C4-C5 -163°; O3-C4-C8-C9 -144°; C8-C9-C10-Cl11 112°", "delta_e_kj_per_mol": 0.97}
{"conformer": "4", "shape": "C1-C2-O3-C4 -2°; C2-O3-C4-C5 -165°; O3-C4-C8-C9 59°; C8-C9-C10-Cl11 118°", "delta_e_kj_per_mol": 3.20}
{"conformer": "5", "shape": "C1-C2-O3-C4 -1°; C2-O3-C4-C5 -162°; O3-C4-C8-C9 -135°; C8-C9-C10-Cl11 -117°", "delta_e_kj_per_mol": 4.69}

### C[C@H](/C=C/c1ccccc1)N1CSC[C@H]1C(N)=O

{"conformer": "1", "shape": "C1-C2-C3-C4 117°; C3-C4-C5-C6 15°; C1-C2-N11-C12 -56°; C14-C15-C16-N17 153°; C15-C16-N17-H35 -180°", "delta_e_kj_per_mol": 0.00}
{"conformer": "2", "shape": "C1-C2-C3-C4 -109°; C3-C4-C5-C6 159°; C1-C2-N11-C12 -49°; C14-C15-C16-N17 150°; C15-C16-N17-H35 -176°", "delta_e_kj_per_mol": 5.36}
{"conformer": "3", "shape": "C1-C2-C3-C4 -3°; C3-C4-C5-C6 -14°; C1-C2-N11-C12 60°; C14-C15-C16-N17 145°; C15-C16-N17-H35 -7°", "delta_e_kj_per_mol": 9.26}
{"conformer": "4", "shape": "C1-C2-C3-C4 123°; C3-C4-C5-C6 -13°; C1-C2-N11-C12 -164°; C14-C15-C16-N17 128°; C15-C16-N17-H35 -12°", "delta_e_kj_per_mol": 10.36}
{"conformer": "5", "shape": "C1-C2-C3-C4 -134°; C3-C4-C5-C6 13°; C1-C2-N11-C12 53°; C14-C15-C16-N17 113°; C15-C16-N17-H35 2°", "delta_e_kj_per_mol": 10.86}

### C[C@H](/C=C\c1ccccc1)N1CSC[C@@H]1C(N)=O

{"conformer": "1", "shape": "C1-C2-C3-C4 103°; C3-C4-C5-C6 -136°; C1-C2-N11-C12 177°; C14-C15-C16-N17 -153°; C15-C16-N17-H35 10°", "delta_e_kj_per_mol": 0.00}
{"conformer": "2", "shape": "C1-C2-C3-C4 112°; C3-C4-C5-C6 137°; C1-C2-N11-C12 -172°; C14-C15-C16-N17 -153°; C15-C16-N17-H35 11°", "delta_e_kj_per_mol": 2.08}
{"conformer": "3", "shape": "C1-C2-C3-C4 -94°; C3-C4-C5-C6 -110°; C1-C2-N11-C12 -170°; C14-C15-C16-N17 -153°; C15-C16-N17-H35 10°", "delta_e_kj_per_mol": 6.39}

### CC(C)(C)[C@]12CCCC[C@@]1(S(C)(=O)=O)CCCN2

{"conformer": "1", "shape": "C1-C2-C5-C6 -77°; C9-C10-S11-C12 43°; C2 on C5 equatorial; N18 on C5 axial; S11 on C10 axial; C15 on C10 equatorial; C2 on C5 axial; C6 on C5 equatorial; C9 on C10 axial; S11 on C10 equatorial", "delta_e_kj_per_mol": 0.00}
{"conformer": "2", "shape": "C1-C2-C5-C6 -76°; C9-C10-S11-C12 159°; C2 on C5 equatorial; N18 on C5 axial; S11 on C10 axial; C15 on C10 equatorial; C2 on C5 axial; C6 on C5 equatorial; C9 on C10 axial; S11 on C10 equatorial", "delta_e_kj_per_mol": 15.45}
{"conformer": "3", "shape": "C1-C2-C5-C6 -75°; C9-C10-S11-C12 -71°; C2 on C5 equatorial; N18 on C5 axial; S11 on C10 axial; C15 on C10 equatorial; C2 on C5 axial; C6 on C5 equatorial; C9 on C10 axial; S11 on C10 equatorial", "delta_e_kj_per_mol": 17.70}

### C=C[C@H](OC/C=C\C(=C)C)[C@H]1CO1

{"conformer": "1", "shape": "C1-C2-C3-O4 -115°; C2-C3-O4-C5 71°; C3-O4-C5-C6 73°; O4-C5-C6-C7 -134°; C6-C7-C8-C9 -45°", "delta_e_kj_per_mol": 0.00}
{"conformer": "2", "shape": "C1-C2-C3-O4 -118°; C2-C3-O4-C5 78°; C3-O4-C5-C6 73°; O4-C5-C6-C7 -132°; C6-C7-C8-C9 -46°", "delta_e_kj_per_mol": 0.51}
{"conformer": "3", "shape": "C1-C2-C3-O4 -125°; C2-C3-O4-C5 75°; C3-O4-C5-C6 69°; O4-C5-C6-C7 -135°; C6-C7-C8-C9 177°", "delta_e_kj_per_mol": 1.87}
{"conformer": "4", "shape": "C1-C2-C3-O4 -2°; C2-C3-O4-C5 148°; C3-O4-C5-C6 179°; O4-C5-C6-C7 -126°; C6-C7-C8-C9 -179°", "delta_e_kj_per_mol": 2.55}

### C=C[C@H](OC/C=C\C(=C)C)[C@@H]1CO1

{"conformer": "1", "shape": "C1-C2-C3-O4 5°; C2-C3-O4-C5 172°; C3-O4-C5-C6 -170°; O4-C5-C6-C7 -148°; C6-C7-C8-C9 -38°", "delta_e_kj_per_mol": 0.00}
{"conformer": "2", "shape": "C1-C2-C3-O4 -128°; C2-C3-O4-C5 162°; C3-O4-C5-C6 -72°; O4-C5-C6-C7 137°; C6-C7-C8-C9 -178°", "delta_e_kj_per_mol": 0.13}
{"conformer": "3", "shape": "C1-C2-C3-O4 -122°; C2-C3-O4-C5 69°; C3-O4-C5-C6 -179°; O4-C5-C6-C7 -145°; C6-C7-C8-C9 -40°", "delta_e_kj_per_mol": 3.67}
{"conformer": "4", "shape": "C1-C2-C3-O4 -128°; C2-C3-O4-C5 174°; C3-O4-C5-C6 -171°; O4-C5-C6-C7 -98°; C6-C7-C8-C9 45°", "delta_e_kj_per_mol": 3.80}
{"conformer": "5", "shape": "C1-C2-C3-O4 -127°; C2-C3-O4-C5 171°; C3-O4-C5-C6 -172°; O4-C5-C6-C7 -94°; C6-C7-C8-C9 -177°", "delta_e_kj_per_mol": 4.67}